# Interaction energies (calculated, gas phase, molecules kept rigid in the shapes that they have in contact, zero with the same shapes far apart, ±0.4 kJ/mol)

## CC[C@@H]([SiH3])Br and Br, Br···Br

distance (Å),interaction energy (kJ/mol)
3.51,-8.1
3.71,-14.9
3.91,-16.4
4.11,-15.5
4.31,-13.6
4.61,-10.4
4.91,-7.7
5.41,-4.6
5.91,-2.7
6.91,-1.0
7.91,-0.4
9.91,-0.1

## NCC(=O)CO and Fc1ccccc1, C···C

distance (Å),interaction energy (kJ/mol)
2.88,-11.6
3.08,-22.3
3.28,-24.7
3.48,-23.3
3.68,-20.5
3.98,-15.8
4.28,-11.9
4.78,-7.3
5.28,-4.5
6.28,-1.9
7.28,-1.0
9.28,-0.3

## O=CO and CC, H···C

distance (Å),interaction energy (kJ/mol)
2.09,-1.4
2.29,-7.8
2.49,-9.1
2.69,-8.4
2.89,-7.0
3.19,-5.0
3.49,-3.4
3.99,-1.8
4.49,-1.0
5.49,-0.4
6.49,-0.2
8.49,0.0